Geometry, calculated (gas phase, Å, at the energy minimum)

CC(=O)O[C@@H](c1ccccc1)C(F)(F)F, C10H9F3O2

Rotational constants (GHz): 0.722, 0.522, 0.382

24
C10H9F3O2
F -1.127 2.456 2.157
C -1.263 1.862 0.970
H 1.246 1.720 -1.584
F -2.403 1.172 0.993
C -0.283 -0.823 -3.220
C 1.216 -0.444 2.011
H 0.615 -2.365 2.663
C -0.058 0.989 0.659
H -1.525 -1.173 -0.084
H -0.337 -1.278 -4.198
F -1.381 2.820 0.048
H 1.113 0.692 -3.826
H 2.129 -1.774 3.384
C -0.139 0.345 -0.698
C -1.022 -1.349 -2.165
C 0.531 0.285 -3.013
H -1.654 -2.211 -2.324
C -0.953 -0.767 -0.906
O 2.216 -0.050 1.477
C 1.129 -1.497 3.070
C 0.604 0.866 -1.752
H 0.548 -1.131 3.913
H 0.821 1.630 0.718
O -0.022 0.024 1.706

CC(=O)O[C@@H](c1ccccc1)[Si](C)(C)C, C12H18O2Si

Rotational constants (GHz): 0.586, 0.480, 0.334

33
C12H18O2Si
C 2.299 0.102 -1.514
H -0.557 4.223 2.511
H -1.725 -0.972 2.253
H 1.019 0.242 2.632
C 0.595 -0.421 0.049
Si -0.920 -1.572 -0.011
C 0.560 1.052 2.078
C 0.310 0.895 0.715
O 1.002 -0.235 -1.330
H -2.634 0.160 -0.468
H -1.227 -3.858 -0.903
H 0.422 -3.635 -0.322
C -1.454 -1.899 1.746
H -1.937 -0.458 -1.969
H 3.647 0.480 -3.110
C -0.398 -3.151 -0.855
C 0.244 2.241 2.724
H 2.037 1.209 -3.307
C -2.282 -0.740 -0.973
C -0.566 3.148 0.651
H 0.450 2.350 3.780
H -3.131 -1.416 -1.091
H -0.066 -2.952 -1.874
H -1.000 3.963 0.089
H -0.661 -2.378 2.322
O 3.097 0.197 -0.620
H 2.237 -0.520 -3.553
H -0.454 1.842 -1.050
H 1.410 -0.915 0.582
C 2.583 0.330 -2.969
H -2.322 -2.559 1.764
C -0.259 1.954 0.008
C -0.319 3.294 2.012

CC(=O)O[C@@H](c1ccccc1)c1ccc(F)cc1, C15H13FO2

Rotational constants (GHz): 0.499, 0.317, 0.225

31
C15H13FO2
C 2.352 -0.078 -0.749
C -2.155 -1.591 -0.864
H 3.759 2.229 -2.792
C -0.483 0.409 3.737
C 3.338 0.681 -1.362
C -0.312 -0.927 3.434
C -0.161 -1.287 2.098
H -0.371 1.194 -2.305
C 1.008 0.104 -1.081
C -0.017 -0.726 -0.351
H 1.382 2.555 -3.392
F -0.636 0.768 5.022
C -0.168 -0.322 1.096
C -0.337 1.019 1.440
H -0.332 1.775 0.666
H -4.092 -2.165 -1.506
H -0.307 -1.662 4.225
H 4.376 0.529 -1.099
O -1.280 -0.577 -1.033
C 0.666 1.054 -2.037
H -3.934 -0.452 -1.056
C -0.503 1.396 2.765
C 1.657 1.818 -2.650
H 0.263 -1.778 -0.394
O -1.909 -2.589 -0.238
H -3.270 -1.007 -2.586
H 2.622 -0.813 -0.002
C -3.452 -1.292 -1.553
C 2.992 1.636 -2.315
H -0.057 -2.330 1.831
H -0.639 2.427 3.053

CC(=O)O[C@@H](c1ccccc1)c1ccc(N)cc1, C15H15NO2

Rotational constants (GHz): 0.500, 0.323, 0.226

33
C15H15NO2
O 0.385 1.400 -1.266
C -0.702 0.180 3.436
N -0.800 0.099 4.826
H -1.452 0.474 -1.281
H 2.871 -2.235 -2.993
C 0.784 3.668 -1.681
O -1.391 2.783 -1.155
H 1.234 -0.746 3.351
C 1.114 -3.364 -2.505
C 0.118 -0.963 -1.479
H -2.629 1.092 3.176
H -1.636 -2.096 -0.984
H -0.766 -4.212 -1.902
H -1.420 0.775 5.240
C -0.459 0.292 -0.873
C 1.387 -1.010 -2.047
C 1.882 -2.209 -2.556
H 1.537 3.719 -0.897
C -0.215 2.603 -1.339
H 1.985 -0.112 -2.093
H 1.501 -4.293 -2.900
H 1.290 3.414 -2.610
C 0.421 -0.324 2.775
C -0.651 -2.127 -1.432
C -0.159 -3.319 -1.943
H 0.085 0.070 5.303
H -2.474 1.165 0.716
C -0.551 0.229 0.630
C -1.669 0.732 1.292
H 0.278 4.621 -1.776
C 0.490 -0.301 1.392
C -1.750 0.704 2.678
H 1.362 -0.708 0.896

CC(=O)OC(c1ccccc1)c1ccccc1, C15H14O2

Rotational constants (GHz): 0.579, 0.391, 0.276

31
C15H14O2
H 1.450 -1.941 -3.544
C 0.205 -0.596 0.998
C 0.021 2.453 0.257
C 1.779 -1.608 -1.466
C 1.081 -1.056 1.977
H 2.143 -0.893 1.856
C 0.595 -1.737 3.090
H -1.147 -2.497 4.086
H -2.099 4.545 -1.357
H 1.282 -2.089 3.846
H -2.710 -1.684 2.348
H 2.487 -3.149 -2.741
C -0.057 1.344 -0.586
C -1.611 2.551 -1.982
H -0.636 4.454 0.641
C -1.164 -0.825 1.139
C 0.741 0.117 -0.222
H -1.848 -0.455 0.386
H -0.939 0.546 -2.368
C -1.530 3.652 -1.141
C -1.649 -1.511 2.245
C -0.709 3.600 -0.017
H -2.245 2.585 -2.858
H 0.655 2.412 1.134
O 0.721 -0.780 -1.352
C -0.769 -1.967 3.223
C 1.606 -2.525 -2.639
H 0.725 -3.144 -2.486
C -0.878 1.399 -1.708
H 1.778 0.396 -0.037
O 2.724 -1.597 -0.721

CC(=O)O[C@@H](c1ccccc1)c1cccs1, C13H12O2S

Rotational constants (GHz): 0.602, 0.411, 0.294

28
C13H12O2S
C -0.219 0.442 1.194
C -0.352 -0.545 0.064
H -1.178 -1.228 0.255
C -0.593 0.118 -1.259
C 0.741 -2.562 -0.514
H 1.923 0.458 1.229
C -1.333 -0.364 -2.304
C -1.305 1.940 2.747
C 1.096 1.839 2.654
H 2.700 -2.681 -1.316
H -2.346 0.646 1.389
C -0.536 1.602 -3.228
C -1.381 0.979 1.748
H 1.949 -4.251 -0.946
H -2.211 2.349 3.170
C 1.021 0.876 1.652
C 2.080 -3.229 -0.609
H -1.859 -1.306 -2.255
O -0.307 -3.045 -0.854
H 2.064 2.171 3.005
H -0.344 2.415 -3.908
C -0.063 2.374 3.202
O 0.864 -1.323 0.006
H -1.826 0.295 -4.361
H -0.001 3.122 3.979
S 0.142 1.622 -1.658
C -1.303 0.491 -3.438
H 2.578 -3.207 0.357